Conformers of O=C(N[C@@H]1[C@@H]2CCS[C@@H]21)c1cncc2c1nnn2C(F)(F)F (computed, isolated molecules, atoms numbered as in the SMILES, hydrogens last, machine-learned potential, ±0.1 kcal/mol)

| conformer | shape | energy above the lowest (kcal/mol) |
| --- | --- | --- |
| 1 | O1-C2-N3-C4 -2°; C2-N3-C4-C5 -83°; O1-C2-C10-C11 -4°; N17-N18-C19-F20 -160°; hydrogen bond N3-H···N16 2.11 Å | 0.00 |
| 2 | O1-C2-N3-C4 -2°; C2-N3-C4-C5 -91°; O1-C2-C10-C11 -1°; N17-N18-C19-F20 166°; hydrogen bond N3-H···N16 2.11 Å | 0.97 |
| 3 | O1-C2-N3-C4 5°; C2-N3-C4-C5 148°; O1-C2-C10-C11 1°; N17-N18-C19-F20 36°; hydrogen bond N3-H···N16 2.07 Å | 1.10 |
| 4 | O1-C2-N3-C4 -1°; C2-N3-C4-C5 -103°; O1-C2-C10-C11 -4°; N17-N18-C19-F20 123°; hydrogen bond N3-H···N16 2.13 Å | 1.35 |
| 5 | O1-C2-N3-C4 9°; C2-N3-C4-C5 138°; O1-C2-C10-C11 4°; N17-N18-C19-F20 61°; hydrogen bond N3-H···N16 2.06 Å | 2.26 |